Enthalpies of homolysis of CC(CCN)CCC#N, calculated (isolated molecules, 298.15 K, ±0.02 eV):

bond: radicals formed | enthalpy of homolysis (eV)
C-C: methyl radical, [CH3] + N#CCC[CH]CCN | 3.813
C-C: C[CH]CCC#N + [CH2]CN | 3.803
C-C: [CH2]C(C)CCC#N + [CH2]N | 3.537
C-N: [CH2]CC(C)CCC#N + amino radical, [NH2] | 3.681
C-C: C[CH]CCN + [CH2]CC#N | 3.845
C-C: [CH2]C(C)CCN + [CH2]C#N | 3.625
C-C: [CH2]CC(C)CCN + [C]#N | 5.275
C-H: [CH2]C(CCN)CCC#N + hydrogen atom, [H] | 4.399
C-H: C[C](CCN)CCC#N + hydrogen atom, [H] | 4.207
C-H: CC([CH]CN)CCC#N + hydrogen atom, [H] | 4.268
C-H: CC(C[CH]N)CCC#N + hydrogen atom, [H] | 3.948
N-H: CC(CC[NH])CCC#N + hydrogen atom, [H] | 4.325
C-H: CC([CH]CC#N)CCN + hydrogen atom, [H] | 4.306
C-H: CC(C[CH]C#N)CCN + hydrogen atom, [H] | 4.021